**Enthalpies of isomers, calculated (gas phase, 298.15 K)**

C10H18O3 (±0.2 kcal/mol)

isomer	enthalpy above the lowest of these (kcal/mol)
COCCC(=O)/C=C(/O)C(C)(C)C	14.9
COCCC(=O)/C=C(\O)C(C)(C)C	0.0

C7H11NO4 (±0.2 kcal/mol)

isomer	enthalpy above the lowest of these (kcal/mol)
O=C(O)[C@H]1CCC[C@@H](C(=O)O)N1	1.2
O=C(O)[C@H]1CCC[C@H](C(=O)O)N1	0.0

C9H11NO (±0.5 kcal/mol)

isomer	enthalpy above the lowest of these (kcal/mol)
CN(C)C1=C[C@H]1c1ccco1	41.1
CC#CC1=C[C@H](NC(C)=O)C1	18.8
NCC1=C[C@H](c2ccco2)C1	13.2
CC(=O)C[C@H]1C=C(CC#N)C1	0.0

C10H17BrO (±0.2 kcal/mol)

isomer	enthalpy above the lowest of these (kcal/mol)
CC(C)(C)[C@H]1CCC(=O)[C@@H](Br)C1	1.5
CC(C)(C)[C@H]1CCC(=O)[C@H](Br)C1	0.0

C9H12 (±0.4 kcal/mol)

isomer	enthalpy above the lowest of these (kcal/mol)
C=CCC1=C[C@H]1C1CC1	34.0
C=CC[C@H]1C=C1C(=C)C	21.0
C#CCC1=C[C@H](CC)C1	14.8
C=CC1=C[C@H](C2CC2)C1	6.2
C=CC[C@H]1C=C(C=C)C1	0.0

C16H25FS4 (±0.3 kcal/mol)

isomer	enthalpy above the lowest of these (kcal/mol)
F[C@]12CCCC[C@@H]1C[C@H]2SC[C@H]1CCS[C@@H]2SCSC[C@@H]12	12.7
F[C@]12CCCC[C@@H]1C[C@H]2SC[C@H]1CCS[C@H]2SCSC[C@@H]12	8.4
F[C@]12CCCC[C@H]1C[C@H]2SC[C@H]1CCS[C@H]2SCSC[C@H]12	1.0
F[C@]12CCCC[C@H]1C[C@@H]2SC[C@@H]1CCS[C@@H]2SCSC[C@H]12	0.0

C9H10S (±0.5 kcal/mol)

isomer	enthalpy above the lowest of these (kcal/mol)
C#C/C=C\SC(C=C)C=C	87.1
C#CC/C=C/C=C/C=C\S	77.1
C#Cc1cscc1C(C)C	43.3
C=C[C@H]1C[C@H]1c1cccs1	41.6
C(=C\C1CC1)/c1cccs1	39.1
S[C@H]1C[C@@H]1c1ccccc1	24.0
C=CCc1cccc(S)c1	17.6
S/C=C\Cc1ccccc1	17.1
SC/C=C/c1ccccc1	14.9
CC(=S)Cc1ccccc1	12.9
CC(=S)c1ccc(C)cc1	8.7
Sc1ccc2c(c1)CCC2	0.0

C7H11NO3 (±0.5 kcal/mol)

isomer	enthalpy above the lowest of these (kcal/mol)
CC#CC[C@H](O)[C@H](O)C(N)=O	15.4
N#CCCC(=O)[C@H](O)CCO	3.8
CC(=O)/C(O)=C/C(=O)CCN	0.0